Computed reaction enthalpies from bond strengths (gas phase, 298.15 K, bond dissociation enthalpies in kJ/mol, from a machine-learned potential, ±2 kJ/mol)

CCCS(=O)(=O)NCCN + Cl -> CCCS(=O)(=O)NCC(N)Cl + [H][H]; broken C-H in CCCS(=O)(=O)NCCN 383.6, Cl-H in Cl 431.1; formed C-Cl in CCCS(=O)(=O)NCC(N)Cl 336.5, H-H in [H][H] 435.4; ΔH 814.7 - 771.9 = 42.8 kJ/mol

CSc1ccc2ccc(NC(C)=O)cc2n1 + CCl -> C + CC(=O)Nc1ccc2ccc(SCCl)nc2c1; broken H-C in CSc1ccc2ccc(NC(C)=O)cc2n1 395.6, C-Cl in CCl 349.7; formed H-C in C 438.0, C-Cl in CC(=O)Nc1ccc2ccc(SCCl)nc2c1 315.3; ΔH 745.3 - 753.3 = -8.0 kJ/mol

CC(=O)OCCc1cccc(C)c1 + S -> CS + Cc1cccc(CCOC=O)c1; broken C-C in CC(=O)OCCc1cccc(C)c1 394.1, S-H in S 380.5; formed C-S in CS 311.1, C-H in Cc1cccc(CCOC=O)c1 414.2; ΔH 774.6 - 725.3 = 49.3 kJ/mol